Calculated conformers of CN[C@@H](NS(=O)(=O)[C@H]1N[C@@H](C#N)SC[C@@]1(Cl)C(N)=O)[C@@H](C)O (gas phase, atoms numbered as in the SMILES, hydrogens last, ±0.1 kcal/mol)

conformer: shape | ΔE (kcal/mol)
- 1: C1-N2-C3-N4 150°; N2-C3-N4-S5 -132°; C3-N4-S5-O6 -25°; N4-S5-C8-N9 -52°; C14-C15-C17-N18 -134°; hydrogen bond N2-H···O19 2.22 Å; hydrogen bond N9-H···O19 2.24 Å; hydrogen bond O22-H···N2 2.25 Å | 0.00
- 2: C1-N2-C3-N4 157°; N2-C3-N4-S5 -98°; C3-N4-S5-O6 25°; N4-S5-C8-N9 132°; C14-C15-C17-N18 -17°; S5 on C8 axial; C11 on C10 axial; Cl16 on C15 axial; C17 on C15 equatorial; hydrogen bond N4-H···O19 2.16 Å | 4.95
- 3: C1-N2-C3-N4 -60°; N2-C3-N4-S5 172°; C3-N4-S5-O6 -60°; N4-S5-C8-N9 29°; C14-C15-C17-N18 27°; S5 on C8 axial; C11 on C10 axial; Cl16 on C15 axial; C17 on C15 equatorial; hydrogen bond N18-H···O7 2.26 Å; hydrogen bond O22-H···O6 1.97 Å | 8.54
- 4: C1-N2-C3-N4 -56°; N2-C3-N4-S5 -121°; C3-N4-S5-O6 23°; N4-S5-C8-N9 124°; C14-C15-C17-N18 -40°; hydrogen bond N4-H···O19 2.08 Å; hydrogen bond N9-H···O6 2.18 Å | 8.64